Heats of reaction (calculated, isolated molecules, 298.15 K, from a machine-learned potential, ±2 kJ/mol)

reaction                                                                               ΔH (kJ/mol)  Gibbs energy of reaction (kJ/mol)
OCN1CCN(F)CC1 + ClCl (chlorine) ⇌ OCN1CCN(F)C(Cl)C1 + Cl (hydrogen chloride)           -125         -123
OCN1CCN(F)CC1 ⇌ O=CN1CCN(F)CC1 + [H][H] (hydrogen)                                     9            -27
C=Cc1cccnc1F + ClCl (chlorine) ⇌ C=Cc1ccc(Cl)nc1F + Cl (hydrogen chloride)             -125         -123
C=Cc1cccnc1F + [H][H] (hydrogen) ⇌ CCc1cccnc1F                                         -123         -87
CC#CC(=O)C1CO1 + [H][H] (hydrogen) ⇌ CC=CC(=O)C1CO1                                    -181         -140
CC#CC(=O)C1CO1 + C#N (hydrogen cyanide) ⇌ CC#CC(O)(C#N)C1CO1                           -33          15
C[SiH2]P(C)C + ClCl (chlorine) ⇌ C[SiH2]P(C)CCl + Cl (hydrogen chloride)               -112         -110
C[SiH2]P(C)C + ClCl (chlorine) ⇌ CP(C)[SiH2]CCl + Cl (hydrogen chloride)               -102         -99
SC1CCCCN1 + ClCl (chlorine) ⇌ SC1CC(Cl)CCN1 + Cl (hydrogen chloride)                   -132         -129
SC1CCCCN1 + ClCl (chlorine) ⇌ SC1NCCCC1Cl + Cl (hydrogen chloride)                     -127         -124
Brn1cccc1 + O[N+](=O)[O-] (nitric acid) ⇌ O=[N+]([O-])c1cccn1Br + O (water)            -103         -98
Brn1cccc1 + ClCl (chlorine) ⇌ Clc1ccn(Br)c1 + Cl (hydrogen chloride)                   -111         -112
CC(=O)NC1OC1CN + O (water) ⇌ CC(=O)NC(O)C(O)CN                                         -104         -59
CC(=O)NC1OC1CN + C (methane) ⇌ CC(=O)NC1OC1C + CN (methylamine)                        30           18
CN(C)c1cocc1O + O[N+](=O)[O-] (nitric acid) ⇌ CN(C)c1coc([N+](=O)[O-])c1O + O (water)  -137         -129
CN(C)c1cocc1O + ClCl (chlorine) ⇌ CN(C)c1coc(Cl)c1O + Cl (hydrogen chloride)           -113         -111